## Vibrations (computed, isolated molecules, harmonic)

### CC[C@H]1CN1/C=N/c1ccc(/C=N/O)c(C#N)n1, C12H13N5O

Harmonic vibrations (cm^-1): 18, 36, 51, 75, 95, 104, 111, 127, 133, 161, 193, 202, 239, 250, 325, 371, 385, 389, 408, 416, 425, 438, 493, 506, 515, 538, 633, 670, 688, 745, 789, 792, 808, 866, 873, 892, 934, 960, 963, 988, 1006, 1012, 1017, 1040, 1079, 1108, 1126, 1134, 1153, 1183, 1198, 1212, 1262, 1277, 1297, 1302, 1314, 1336, 1357, 1388, 1417, 1418, 1439, 1464, 1486, 1503, 1508, 1513, 1520, 1590, 1625, 1664, 1672, 2282, 3039, 3042, 3084, 3114, 3116, 3125, 3126, 3133, 3142, 3209, 3223, 3230, 3838
Zero-point energy: 151.4 kcal/mol
Entropy at 298.15 K (vibrations below 60 cm^-1 counted as 60): 563.2 J/(mol K)
Rotational constants (GHz): 1.060, 0.152, 0.136

### CC[C@H]1CN1/C=N\c1ccc(/C=N\O)c(C#N)n1, C12H13N5O

Harmonic vibrations (cm^-1): 18, 35, 40, 56, 98, 106, 136, 136, 159, 171, 209, 248, 263, 293, 312, 345, 384, 395, 425, 441, 463, 472, 502, 546, 589, 593, 644, 700, 717, 730, 751, 792, 823, 834, 851, 877, 920, 942, 948, 961, 970, 999, 1006, 1050, 1076, 1099, 1114, 1125, 1155, 1192, 1195, 1211, 1260, 1268, 1303, 1310, 1337, 1356, 1367, 1391, 1415, 1417, 1428, 1458, 1483, 1490, 1508, 1513, 1520, 1582, 1628, 1688, 1712, 2282, 3037, 3041, 3080, 3120, 3120, 3121, 3134, 3158, 3182, 3213, 3217, 3267, 3838
Zero-point energy: 152.1 kcal/mol
Entropy at 298.15 K (vibrations below 60 cm^-1 counted as 60): 551.0 J/(mol K)
Rotational constants (GHz): 0.687, 0.273, 0.258

### CC[C@H]1CN[C@@H](C(=O)OC)C[C@H]1OCO, C10H19NO4

Harmonic vibrations (cm^-1): 34, 38, 46, 70, 82, 108, 150, 154, 172, 197, 206, 245, 258, 288, 316, 342, 361, 374, 404, 407, 462, 538, 554, 618, 665, 737, 764, 765, 800, 841, 860, 885, 948, 961, 991, 1029, 1038, 1046, 1051, 1076, 1082, 1089, 1101, 1140, 1144, 1172, 1186, 1199, 1219, 1236, 1265, 1275, 1286, 1302, 1309, 1332, 1352, 1362, 1372, 1381, 1391, 1397, 1410, 1418, 1424, 1448, 1480, 1489, 1494, 1496, 1499, 1507, 1509, 1512, 1517, 1531, 1800, 3014, 3021, 3033, 3035, 3038, 3044, 3050, 3058, 3067, 3087, 3098, 3100, 3107, 3112, 3117, 3150, 3180, 3536, 3831
Zero-point energy: 186.8 kcal/mol
Entropy at 298.15 K (vibrations below 60 cm^-1 counted as 60): 538.2 J/(mol K)
Rotational constants (GHz): 0.759, 0.369, 0.287